Computed deprotonation enthalpies of CN(C)c1onc(Br)c1S (gas phase, 298.15 K, ±0.02 eV):

| ion formed | atom | deprotonation enthalpy (eV) |
| --- | --- | --- |
| CN(C)c1onc(Br)c1[S-] | S | 14.437 |